Conformers, calculated (isolated molecules, atoms numbered as in the SMILES, hydrogens last, machine-learned potential, ±0.1 kcal/mol)

C=C(C)/C=C/C(=C)[Si](C)(C)C

conformer,shape,energy above the lowest (kcal/mol)
1,C1-C2-C4-C5 -180°; C4-C5-C6-C7 -180°; C5-C6-Si8-C9 180°,0.00
2,C1-C2-C4-C5 180°; C4-C5-C6-C7 40°; C5-C6-Si8-C9 58°,1.95
3,C1-C2-C4-C5 35°; C4-C5-C6-C7 180°; C5-C6-Si8-C9 179°,3.12

C=C(C)/C=C\C(=C)[Si](C)(C)C

conformer,shape,energy above the lowest (kcal/mol)
1,C1-C2-C4-C5 -175°; C4-C5-C6-C7 68°; C5-C6-Si8-C9 -174°,0.00
2,C1-C2-C4-C5 -38°; C4-C5-C6-C7 106°; C5-C6-Si8-C9 -179°,1.26
3,C1-C2-C4-C5 49°; C4-C5-C6-C7 59°; C5-C6-Si8-C9 -174°,1.57

C=C(C)/C=C/C(=C)c1ccco1

conformer,shape,energy above the lowest (kcal/mol)
1,C1-C2-C4-C5 -179°; C4-C5-C6-C7 -161°; C5-C6-C8-C9 27°,0.00
2,C1-C2-C4-C5 -180°; C4-C5-C6-C7 -37°; C5-C6-C8-C9 -9°,0.25
3,C1-C2-C4-C5 -180°; C4-C5-C6-C7 171°; C5-C6-C8-C9 138°,0.71
4,C1-C2-C4-C5 180°; C4-C5-C6-C7 -32°; C5-C6-C8-C9 159°,1.65
5,C1-C2-C4-C5 37°; C4-C5-C6-C7 -161°; C5-C6-C8-C9 26°,2.96

C=C(C)/C=C\C(=C)c1ccco1

conformer,shape,energy above the lowest (kcal/mol)
1,C1-C2-C4-C5 -173°; C4-C5-C6-C7 70°; C5-C6-C8-C9 9°,0.00
2,C1-C2-C4-C5 -171°; C4-C5-C6-C7 -110°; C5-C6-C8-C9 -1°,0.29
3,C1-C2-C4-C5 50°; C4-C5-C6-C7 -152°; C5-C6-C8-C9 -145°,1.28
4,C1-C2-C4-C5 43°; C4-C5-C6-C7 -131°; C5-C6-C8-C9 16°,1.31
5,C1-C2-C4-C5 -51°; C4-C5-C6-C7 -57°; C5-C6-C8-C9 -8°,1.53